Enthalpies of homolysis (computed, gas phase, 298.15 K, some bonds left out, ±2 kJ/mol)

NC(Cl)C(=O)OCCO

bond,radicals formed,enthalpy of homolysis (kJ/mol)
C-N,amino radical ([NH2]) + O=C([CH]Cl)OCCO,352
C-Cl,N[CH]C(=O)OCCO + chlorine atom ([Cl]),278
C-C,N[CH]Cl + O=[C]OCCO,363
C-O,NC(Cl)[C]=O + [O]CCO,423
C-O,NC(Cl)C([O])=O + [CH2]CO,391
C-C,[CH2]OC(=O)C(N)Cl + [CH2]O,367
C-O,[CH2]COC(=O)C(N)Cl + hydroxyl radical ([OH]),399
N-H,[NH]C(Cl)C(=O)OCCO + hydrogen atom ([H]),445
C-H,N[C](Cl)C(=O)OCCO + hydrogen atom ([H]),356
C-H,NC(Cl)C(=O)O[CH]CO + hydrogen atom ([H]),417
C-H,NC(Cl)C(=O)OC[CH]O + hydrogen atom ([H]),382
O-H,NC(Cl)C(=O)OCC[O] + hydrogen atom ([H]),446

COC1C(=O)NC(=O)C1S

bond,radicals formed,enthalpy of homolysis (kJ/mol)
C-O,methyl radical ([CH3]) + [O]C1C(=O)NC(=O)C1S,359
C-O,methoxy radical (C[O]) + O=C1[CH]C(S)C(=O)N1,329
C-S,COC1[CH]C(=O)NC1=O + sulfanyl radical ([SH]),290
C-H,[CH2]OC1C(=O)NC(=O)C1S + hydrogen atom ([H]),412
C-H,CO[C]1C(=O)NC(=O)C1S + hydrogen atom ([H]),355
C-H,COC1[C](S)C(=O)NC1=O + hydrogen atom ([H]),350
S-H,COC1C(=O)NC(=O)C1[S] + hydrogen atom ([H]),372

COC(=O)C=NCCC(=O)O

bond,radicals formed,enthalpy of homolysis (kJ/mol)
C-O,methoxy radical (C[O]) + O=[C]C=NCCC(=O)O,419
C-C,CO[C]=O + [CH]=NCCC(=O)O,376
C-N,COC(=O)C=[N] + [CH2]CC(=O)O,322
C-C,[CH2]N=CC(=O)OC + [CH2]C(=O)O,303
C-C,[CH2]CN=CC(=O)OC + O=[C]O,394
C-O,COC(=O)C=NCC[C]=O + hydroxyl radical ([OH]),460
C-H,[CH2]OC(=O)C=NCCC(=O)O + hydrogen atom ([H]),415
C-H,COC(=O)[C]=NCCC(=O)O + hydrogen atom ([H]),410
C-H,COC(=O)C=N[CH]CC(=O)O + hydrogen atom ([H]),354
C-H,COC(=O)C=NC[CH]C(=O)O + hydrogen atom ([H]),405
O-H,COC(=O)C=NCCC([O])=O + hydrogen atom ([H]),462